**Geometry, calculated (gas phase, Å, at the energy minimum)**

COc1ccc(C2=CCC2)cc1, C11H12O:

Rotational constants (GHz): 3.459, 0.432, 0.387

24
COc1ccc(C2=CCC2)cc1
C -0.1800 0.3665 -0.4698
H -2.0779 -1.1075 -2.4881
C -1.5623 0.6952 -3.7268
H 0.6414 -2.0759 1.7474
H -0.3030 -1.7698 -0.4943
H -0.9477 2.6352 -2.4973
H -0.4454 -1.1790 -3.1875
H 2.2856 -1.9067 3.3217
H 1.0404 2.1682 2.1544
C -0.0115 -0.8999 0.0799
H 0.6476 -1.8127 4.0154
H -0.9934 0.7315 -4.6556
C -0.7440 0.5218 -1.8011
H -2.6224 0.8032 -3.9558
C 0.2076 1.4765 0.2969
C 0.5257 -1.0776 1.3552
C -1.2186 -0.5145 -2.8012
C 0.9030 0.0361 2.0966
O 1.4357 -0.0140 3.3463
C 0.7405 1.3179 1.5590
C -1.0422 1.5633 -2.6037
C 1.6042 -1.2966 3.9169
H 2.0305 -1.1330 4.9007
H 0.0863 2.4719 -0.1093

NC/C(=N/O)c1ccco1, C6H8N2O2:

Rotational constants (GHz): 1.828, 1.253, 0.784

18
NC/C(=N/O)c1ccco1
O -2.2441 0.4634 -1.4342
C 2.4120 0.0146 -0.6618
C -0.7921 0.2419 1.8804
H -0.2325 0.2096 -2.5725
N -0.4118 -1.0691 2.3933
H -3.1871 0.5761 -1.5715
H 0.4819 -1.3466 2.0104
C 0.2365 0.1999 -0.4510
N -2.1574 0.4418 -0.0366
H -0.0424 0.9630 2.2019
C 1.9149 0.0377 -1.9228
H -1.7451 0.5298 2.3175
H 2.4839 -0.0215 -2.8332
H 3.4063 -0.0608 -0.2620
H -1.0895 -1.7619 2.1042
O 1.4149 0.1113 0.2490
C -0.9484 0.3125 0.3803
C 0.4999 0.1582 -1.7913

O=C(/C=C(/O)Cl)C[SiH3], C4H7ClO2Si:

Rotational constants (GHz): 2.770, 0.691, 0.607

15
O=C(/C=C(/O)Cl)C[SiH3]
O 0.0577 0.8076 -3.2425
C 0.8089 0.2511 0.3627
Cl 1.2345 2.5792 -1.7950
H -2.2435 -0.7945 0.7280
O 1.3747 1.2322 0.8068
C 0.5073 1.0426 -1.9988
C 0.4617 -0.9172 1.2465
H -1.4840 0.4404 2.6484
H -1.6010 -1.9670 2.7253
H 0.2450 1.5751 -3.7908
C 0.3706 0.1192 -1.0375
H 0.5688 -1.8604 0.7082
H -0.1198 -0.7958 -1.3396
Si -1.3111 -0.7994 1.8722
H 1.1303 -0.9131 2.1062

O=C(/C=C(\O)Cl)C[SiH3], C4H7ClO2Si:

Rotational constants (GHz): 2.925, 0.647, 0.571

15
O=C(/C=C(\O)Cl)C[SiH3]
C 0.4917 -0.7478 2.2694
H 0.2468 -2.2350 1.2245
Cl 0.6238 -0.1298 3.8622
C 0.4524 -0.5272 -0.1266
H -1.6541 1.9092 -0.5471
H 0.7324 1.1243 1.3105
H 0.8215 -0.2034 -2.1839
C 0.4926 0.3703 -1.3187
H -1.1418 1.9053 -2.8997
H -2.1745 -0.0268 -1.8831
O 0.3043 -2.0380 2.2150
O 0.2703 -1.7479 -0.2712
C 0.5798 0.0664 1.1849
Si -1.2198 1.0759 -1.6837
H 1.1748 1.2046 -1.1524

N#CC/N=C\C=C\c1ccccc1, C11H10N2:

Rotational constants (GHz): 1.863, 0.357, 0.309

23
N#CC/N=C\C=C\c1ccccc1
C -1.1316 0.0597 0.7300
H -4.1245 -2.2279 1.9008
C 1.3678 -0.4025 -0.9120
C -2.0751 -2.5684 2.0097
H -1.0327 -0.9436 0.3402
H 2.8038 -1.4759 -2.0781
H -0.3883 2.0076 0.8006
N -1.1623 -3.1835 2.3638
C 2.4595 -0.5022 -1.7603
C -2.2291 0.3729 1.6319
H 3.1959 2.7882 -2.0984
H -3.2243 -1.7936 0.4523
H 1.2546 2.9664 -0.5833
C 2.6852 1.8943 -1.7699
C -0.2418 1.0112 0.3941
N -3.1745 -0.3859 2.0435
C 1.5927 1.9943 -0.9174
C 3.1196 0.6452 -2.1953
C 0.9135 0.8516 -0.4852
H -2.2494 1.3934 2.0091
H 3.9710 0.5622 -2.8554
H 0.8796 -1.3027 -0.5655
C -3.2098 -1.7607 1.5446

N#Cc1ccc([C@@H]2C[C@@H]2S)cc1, C10H9NS:

Rotational constants (GHz): 1.983, 0.416, 0.402

21
N#Cc1ccc([C@@H]2C[C@@H]2S)cc1
H -2.7714 -1.7843 -0.1694
H 0.0929 3.4399 1.0263
C -1.7415 -1.4748 -0.2719
C 0.2304 1.7308 -0.3815
C -0.0706 0.2760 -0.3996
H 1.9163 3.1514 -0.6602
H -2.1771 0.6155 -0.1656
C 1.5972 2.2797 -0.1109
H 1.3614 -2.7957 -0.6508
C -0.7394 -2.4384 -0.4062
C -1.0807 -3.8314 -0.4107
C 0.9167 -0.6964 -0.5403
C 0.5916 -2.0458 -0.5424
H 1.9498 -0.4021 -0.6525
N -1.3576 -4.9561 -0.4161
S 0.7202 1.5505 2.4405
C -1.4016 -0.1319 -0.2709
C 0.5193 2.4532 0.9233
H -0.3815 2.3118 -1.0598
H 2.3810 1.5782 0.1326
H -0.5553 1.1700 2.5862